# Tautomers, calculated (isolated molecules, 298.15 K, machine-learned potential, ±0.03 eV)

{"tautomer_a": "C=CC(OC(=O)CCC#N)C1CCC1", "tautomer_b": "C=CC(OC(O)=CCC#N)C1CCC1", "delta_h_a_to_b_ev": 1.065, "delta_g_a_to_b_ev": 1.075, "b_at_equilibrium": "<1"}
{"tautomer_a": "C=CC(OC(=O)CCC#N)c1ccc(C#N)cc1", "tautomer_b": "C=CC(OC(O)=CCC#N)c1ccc(C#N)cc1", "delta_h_a_to_b_ev": 1.098, "delta_g_a_to_b_ev": 1.080, "b_at_equilibrium": "<1"}